**Isomers, calculated (gas phase, 298.15 K)**

**C11H16N2O2S (±1.1 kJ/mol)**

isomer                           relative enthalpy (kJ/mol)
CN(/C=C\c1ccc(N)cc1)CS(C)(=O)=O  12.5
CN(/C=C/c1ccc(N)cc1)CS(C)(=O)=O  0.0

**C3H8ClNSi (±0.7 kJ/mol)**

isomer           relative enthalpy (kJ/mol)
[SiH3]C/N=C\CCl  15.6
[SiH3]C/N=C/CCl  0.0

**C6H10O5S (±0.9 kJ/mol)**

isomer                            relative enthalpy (kJ/mol)
C[S@@](=O)[C@@H](CCC(=O)O)C(=O)O  0.8
C[S@@](=O)[C@H](CCC(=O)O)C(=O)O   0.0

**C5H8Cl2O (±0.8 kJ/mol)**

isomer                    relative enthalpy (kJ/mol)
Cl[C@@H]1CCC[C@H](Cl)O1   12.5
Cl[C@@H]1CCC[C@@H](Cl)O1  0.0

**C13H19N3S2 (±1.2 kJ/mol)**

isomer                                        relative enthalpy (kJ/mol)
C(=N/c1cnsc1)/[C@@H]1CCCC[C@@H]2NCS[C@H]2C1   6.4
C(=N/c1cnsc1)/[C@@H]1CCCC[C@H]2NCS[C@H]2C1    5.9
C(=N/c1cnsc1)/[C@@H]1CCCC[C@H]2NCS[C@@H]2C1   5.3
C(=N/c1cnsc1)/[C@@H]1CCCC[C@@H]2NCS[C@@H]2C1  0.0

**C6H8N2S (±1.7 kJ/mol)**

isomer              relative enthalpy (kJ/mol)
Sc1cc(C2CC2)[nH]n1  160.7
C=CCc1cc(S)[nH]n1   135.0
C=CCc1cc(S)n[nH]1   134.1
C=Cc1cc(SC)n[nH]1   130.3
C=Cc1cc(SC)[nH]n1   130.3
NCc1cncc(S)c1       54.2
NCc1ccncc1S         45.6
NCc1cnccc1S         41.0
CSc1cncc(N)c1       39.6
CSc1ccncc1N         31.2
CSc1cnccc1N         17.6
Nc1ccc(S)cc1N       0.0

**C13H14FN7O2 (±1.4 kJ/mol)**

isomer                                                     relative enthalpy (kJ/mol)
NC[C@@H]1C[C@H](C#Cc2cocn2)[C@@H](NC(=O)n2cnnn2)[C@@H]1F   13.8
NC[C@@H]1C[C@@H](C#Cc2cocn2)[C@H](NC(=O)n2cnnn2)[C@H]1F    9.7
NC[C@@H]1C[C@@H](C#Cc2cocn2)[C@@H](NC(=O)n2cnnn2)[C@@H]1F  8.6
NC[C@@H]1C[C@@H](C#Cc2cocn2)[C@H](NC(=O)n2cnnn2)[C@@H]1F   0.0

**C14H13ClS (±3 kJ/mol)**

isomer                             relative enthalpy (kJ/mol)
C=C[C@@H](C#CC)S/C=C/c1ccc(Cl)cc1  284.0
Clc1ccc(-c2ccc(C3CCC3)s2)cc1       87.4
CS[C@@H](c1ccccc1)c1ccc(Cl)cc1     16.3
CSc1cccc(Cc2ccc(Cl)cc2)c1          10.1
Clc1ccc(CSCc2ccccc2)cc1            9.3
CSCc1cccc(-c2ccc(Cl)cc2)c1         0.0